Tautomers, computed (isolated molecules, 298.15 K, from a machine-learned potential, ±1.8 kJ/mol):

tautomer A: tautomer B | ΔH (A to B) (kJ/mol) | ΔG (A to B) (kJ/mol)
CC(=O)CC=NCO: CC(O)=CC=NCO | -14 | -8
CC(=O)CC=NCO: C=C(O)CC=NCO | 43 | 48
CC(=O)CC=NCO: CC(=O)C=CNCO | -17 | -15
CC(=O)CC=NCO: C=C(O)C=CNCO | 35 | 41
CC(=O)CC=NC[N+](=O)[O-]: CC(=O)CC=NC=[N+]([O-])O | 32 | 35
CC(=O)CC=NC[N+](=O)[O-]: C=C(O)CC=NC=[N+]([O-])O | 78 | 86
CC(=O)CC=NC[N+](=O)[O-]: CC(=O)C=CNC=[N+]([O-])O | 3 | 6
CC(=O)CC=NC[N+](=O)[O-]: C=C(O)C=CNC[N+](=O)[O-] | 29 | 35
CC(=O)CN=CCBr: CC(O)=CN=CCBr | 2 | 4
CC(=O)CN=CCBr: C=C(O)CN=CCBr | 43 | 45
CC(=O)CN=CCC#N: C=C(O)CN=CCC#N | 43 | 46
CC(=O)CN=CCC#N: CC(O)=CN=CCC#N | 2 | 6
CC(=O)CN=CCC(C)(C)C: C=C(O)CN=CCC(C)(C)C | 42 | 45
CC(=O)CN=CCC(C)(C)C: CC(O)=CN=CCC(C)(C)C | 13 | 17
CC(=O)CN=CCC(C)C: C=C(O)CN=CCC(C)C | 42 | 45
CC(=O)CN=CCC(C)C: CC(O)=CN=CCC(C)C | 5 | 8
CC(=O)CN=CCC(F)(F)F: C=C(O)CN=CCC(F)(F)F | 43 | 45
CC(=O)CN=CCC(F)(F)F: CC(O)=CN=CCC(F)(F)F | 3 | 5
CC(=O)CN=CCC(N)=O: C=C(O)CN=CC=C(N)O | 82 | 86
CC(=O)CN=CCC(N)=O: C=C(O)CNC=CC(N)=O | 49 | 52
CC(=O)CN=CCC(N)=O: C=C(O)CN=CCC(N)=O | 55 | 54
CC(=O)CN=CCC(N)=O: CC(O)=CNC=CC(=N)O | 83 | 82
CC(=O)CN=CCC1CC1: CC(O)=CN=CCC1CC1 | 5 | 8
CC(=O)CN=CCC1CC1: C=C(O)CN=CCC1CC1 | 43 | 47
CC(=O)CN=CCC=O: CC(O)=CN=CCC=O | 4 | 7
CC(=O)CN=CCC=O: CC(=O)CNC=CC=O | -34 | -33
CC(=O)CN=CCC=O: C=C(O)CN=CCC=O | 42 | 45
CC(=O)CN=CCC=O: CC(O)=CN=CC=CO | 3 | 10
CC(=O)CN=CCCO: C=C(O)CN=CCCO | 45 | 47
CC(=O)CN=CCCO: CC(O)=CN=CCCO | 19 | 18
CC(=O)CN=CCCl: C=C(O)CN=CCCl | 43 | 46
CC(=O)CN=CCCl: CC(O)=CN=CCCl | 2 | 5